**Calculated conformers of O[C@H](C1CCOCC1)[C@H]1CCCC[C@@H]2OCCCC[C@H]2O1 (gas phase, atoms numbered as in the SMILES, hydrogens last, machine-learned potential, ±0.1 kcal/mol)**

conformer: shape | energy above the lowest (kcal/mol)
- 1: H22-O1-C2-C3 171°; O1-C2-C3-C4 -65°; O1-C2-C9-C10 -179°; C2 on C3 equatorial; hydrogen bond O1-H···O21 2.11 Å | 0.00
- 2: H22-O1-C2-C3 170°; O1-C2-C3-C4 151°; O1-C2-C9-C10 -178°; C2 on C3 equatorial; hydrogen bond O1-H···O21 2.07 Å | 2.04
- 3: H22-O1-C2-C3 82°; O1-C2-C3-C4 -178°; O1-C2-C9-C10 -68°; C2 on C3 equatorial; hydrogen bond O1-H···O21 2.22 Å | 2.60
- 4: H22-O1-C2-C3 178°; O1-C2-C3-C4 -68°; O1-C2-C9-C10 -178°; C2 on C3 axial; hydrogen bond O1-H···O21 2.19 Å | 2.95
- 5: H22-O1-C2-C3 -79°; O1-C2-C3-C4 63°; O1-C2-C9-C10 174°; C2 on C3 equatorial | 3.40